Conformers (calculated, gas phase, atoms numbered as in the SMILES, hydrogens last, from a machine-learned potential, ±0.4 kJ/mol)

**OCc1coc(C2CC2)n1**

{"conformer": "1", "shape": "H11-O1-C2-C3 48°; O1-C2-C3-C4 123°; O5-C6-C7-C8 143°", "relative_energy_kj_per_mol": 0.0}
{"conformer": "2", "shape": "H11-O1-C2-C3 48°; O1-C2-C3-C4 125°; O5-C6-C7-C8 153°", "relative_energy_kj_per_mol": 0.0}
{"conformer": "3", "shape": "H11-O1-C2-C3 -47°; O1-C2-C3-C4 -125°; O5-C6-C7-C8 -34°", "relative_energy_kj_per_mol": 0.7}
{"conformer": "4", "shape": "H11-O1-C2-C3 179°; O1-C2-C3-C4 -1°; O5-C6-C7-C8 147°", "relative_energy_kj_per_mol": 5.2}
{"conformer": "5", "shape": "H11-O1-C2-C3 176°; O1-C2-C3-C4 -2°; O5-C6-C7-C8 -34°", "relative_energy_kj_per_mol": 6.1}

19
OCc1coc(C2CC2)n1 conformer 1, 0.0 kJ/mol
O -1.0804 -0.3707 3.2120
C -1.2491 0.8600 2.5294
C -1.1408 0.6824 1.0568
C -1.9968 0.9675 0.0561
O -1.4097 0.5933 -1.1267
C -0.2122 0.0832 -0.7615
C 0.6645 -0.4067 -1.8247
C 2.1512 -0.1864 -1.6720
C 1.5872 -1.5587 -1.5114
N 0.0079 0.1083 0.5130
H -0.2953 -0.7848 2.8428
H -0.5012 1.5855 2.8618
H -2.2334 1.2385 2.7955
H -2.9773 1.3990 -0.0025
H 0.2413 -0.3478 -2.8149
H 2.4596 0.3314 -0.7770
H 2.7075 0.0397 -2.5679
H 1.5220 -1.9567 -0.5107
H 1.7552 -2.2771 -2.2982

19
OCc1coc(C2CC2)n1 conformer 2, 0.0 kJ/mol
O 3.1900 -0.5663 0.9540
C 2.1610 -1.4144 1.4327
C 0.9297 -1.2913 0.6074
C 0.1925 -2.2136 -0.0415
O -0.8496 -1.5687 -0.6594
C -0.6704 -0.2652 -0.3486
C -1.6291 0.6949 -0.8937
C -1.8586 1.9778 -0.1360
C -1.0984 2.0090 -1.4199
N 0.3604 -0.0357 0.3990
H 2.7909 0.2970 0.8148
H 1.9245 -1.1765 2.4739
H 2.5424 -2.4323 1.3948
H 0.2496 -3.2776 -0.1658
H -2.4652 0.2474 -1.4070
H -1.2947 2.0910 0.7768
H -2.8650 2.3655 -0.1245
H -0.0296 2.1438 -1.3617
H -1.5805 2.4151 -2.2952

19
OCc1coc(C2CC2)n1 conformer 3, 0.7 kJ/mol
O 0.2112 -1.7586 -3.3146
C -0.6390 -2.1536 -2.2526
C -0.3366 -1.3974 -1.0082
C -0.0315 -1.8089 0.2372
O 0.1615 -0.6972 1.0195
C -0.0317 0.3449 0.1760
C 0.1142 1.6972 0.7087
C -0.2979 1.9864 2.1317
C 1.1518 1.9723 1.7700
N -0.3309 -0.0022 -1.0332
H 0.2132 -0.7973 -3.3213
H -1.6869 -1.9976 -2.5251
H -0.4826 -3.2187 -2.0975
H 0.0831 -2.7640 0.7124
H -0.0640 2.4598 -0.0319
H -0.7733 2.9366 2.3164
H -0.6764 1.1547 2.7052
H 1.6757 2.9126 1.7058
H 1.7401 1.1310 2.1015

19
OCc1coc(C2CC2)n1 conformer 4, 5.2 kJ/mol
O 0.1331 -2.1756 3.1836
C -0.2749 -0.9237 2.6571
C 0.0830 -0.8997 1.2172
C 0.6942 -1.8409 0.4724
O 0.8055 -1.3532 -0.8080
C 0.2432 -0.1267 -0.7513
C 0.2100 0.6597 -1.9847
C -0.9649 1.5799 -2.2086
C 0.3717 2.1567 -1.8775
N -0.2043 0.2019 0.4180
H -0.0844 -2.1940 4.1157
H -1.3537 -0.7798 2.7623
H 0.2247 -0.0955 3.1668
H 1.0823 -2.8206 0.6665
H 0.6368 0.1638 -2.8420
H -1.3303 1.6722 -3.2193
H -1.7114 1.5851 -1.4297
H 0.9299 2.6478 -2.6591
H 0.5094 2.5428 -0.8795

**CC(=O)N(N)c1cnc2c(n1)CCCC[C@H]2Cl**

{"conformer": "1", "shape": "C1-C2-N4-N5 2°; C2-N4-N5-H21 -125°; C2-N4-C6-C7 12°", "relative_energy_kj_per_mol": 0.0}
{"conformer": "2", "shape": "C1-C2-N4-N5 180°; C2-N4-N5-H21 -60°; C2-N4-C6-C7 -179°", "relative_energy_kj_per_mol": 6.0}
{"conformer": "3", "shape": "C1-C2-N4-N5 -2°; C2-N4-N5-H21 -123°; C2-N4-C6-C7 -4°", "relative_energy_kj_per_mol": 11.6}
{"conformer": "4", "shape": "C1-C2-N4-N5 0°; C2-N4-N5-H21 124°; C2-N4-C6-C7 -4°", "relative_energy_kj_per_mol": 16.0}
{"conformer": "5", "shape": "C1-C2-N4-N5 180°; C2-N4-N5-H21 50°; C2-N4-C6-C7 180°", "relative_energy_kj_per_mol": 17.6}

**C=CO[C@H](/C=C/S(C)(=O)=O)C(=O)O**

{"conformer": "1", "shape": "C1-C2-O3-C4 0°; C2-O3-C4-C5 -171°; O3-C4-C5-C6 -3°; C5-C6-S7-C8 -114°; O3-C4-C11-O12 -151°", "relative_energy_kj_per_mol": 0.0}
{"conformer": "2", "shape": "C1-C2-O3-C4 8°; C2-O3-C4-C5 -83°; O3-C4-C5-C6 -4°; C5-C6-S7-C8 116°; O3-C4-C11-O12 10°", "relative_energy_kj_per_mol": 4.3}
{"conformer": "3", "shape": "C1-C2-O3-C4 167°; C2-O3-C4-C5 -169°; O3-C4-C5-C6 1°; C5-C6-S7-C8 115°; O3-C4-C11-O12 5°", "relative_energy_kj_per_mol": 6.1}
{"conformer": "4", "shape": "C1-C2-O3-C4 10°; C2-O3-C4-C5 -85°; O3-C4-C5-C6 1°; C5-C6-S7-C8 116°; O3-C4-C11-O12 -173°", "relative_energy_kj_per_mol": 6.7}
{"conformer": "5", "shape": "C1-C2-O3-C4 7°; C2-O3-C4-C5 -83°; O3-C4-C5-C6 -4°; C5-C6-S7-C8 -113°; O3-C4-C11-O12 -163°", "relative_energy_kj_per_mol": 7.0}

**O=C(NCOc1ccccc1)[C@H]1CC[C@H]2CCC[C@@H]2C1**

{"conformer": "1", "shape": "O1-C2-N3-C4 -12°; C2-N3-C4-O5 -111°; N3-C4-O5-C6 65°; C4-O5-C6-C7 27°; O1-C2-C12-C13 13°; C2 on C12 axial; C16 on C15 equatorial; C18 on C19 equatorial", "relative_energy_kj_per_mol": 0.0}
{"conformer": "2", "shape": "O1-C2-N3-C4 -18°; C2-N3-C4-O5 -78°; N3-C4-O5-C6 -63°; C4-O5-C6-C7 -17°; O1-C2-C12-C13 17°; C2 on C12 axial; C16 on C15 equatorial; C18 on C19 equatorial", "relative_energy_kj_per_mol": 7.6}
{"conformer": "3", "shape": "O1-C2-N3-C4 13°; C2-N3-C4-O5 87°; N3-C4-O5-C6 -180°; C4-O5-C6-C7 -177°; O1-C2-C12-C13 -1°; C2 on C12 axial; C16 on C15 equatorial; C18 on C19 equatorial", "relative_energy_kj_per_mol": 18.0}
{"conformer": "4", "shape": "O1-C2-N3-C4 -9°; C2-N3-C4-O5 -92°; N3-C4-O5-C6 -70°; C4-O5-C6-C7 171°; O1-C2-C12-C13 -75°", "relative_energy_kj_per_mol": 36.8}
{"conformer": "5", "shape": "O1-C2-N3-C4 -13°; C2-N3-C4-O5 -88°; N3-C4-O5-C6 -179°; C4-O5-C6-C7 179°; O1-C2-C12-C13 -30°", "relative_energy_kj_per_mol": 38.7}

**O=C(NCOc1ccccc1)[C@H]1CC[C@@H]2CCC[C@H]2C1**

{"conformer": "1", "shape": "O1-C2-N3-C4 -4°; C2-N3-C4-O5 -120°; N3-C4-O5-C6 74°; C4-O5-C6-C7 -177°; O1-C2-C12-C13 -51°; C2 on C12 equatorial; C16 on C15 equatorial; C18 on C19 equatorial", "relative_energy_kj_per_mol": 0.0}
{"conformer": "2", "shape": "O1-C2-N3-C4 10°; C2-N3-C4-O5 116°; N3-C4-O5-C6 -70°; C4-O5-C6-C7 -12°; O1-C2-C12-C13 -85°; C2 on C12 equatorial; C16 on C15 equatorial; C18 on C19 equatorial", "relative_energy_kj_per_mol": 0.0}
{"conformer": "3", "shape": "O1-C2-N3-C4 -10°; C2-N3-C4-O5 -93°; N3-C4-O5-C6 -68°; C4-O5-C6-C7 170°; O1-C2-C12-C13 -79°; C2 on C12 equatorial; C16 on C15 equatorial; C18 on C19 equatorial", "relative_energy_kj_per_mol": 9.4}
{"conformer": "4", "shape": "O1-C2-N3-C4 11°; C2-N3-C4-O5 92°; N3-C4-O5-C6 -179°; C4-O5-C6-C7 3°; O1-C2-C12-C13 -67°; C2 on C12 equatorial; C16 on C15 equatorial; C18 on C19 equatorial", "relative_energy_kj_per_mol": 9.4}
{"conformer": "5", "shape": "O1-C2-N3-C4 -7°; C2-N3-C4-O5 -94°; N3-C4-O5-C6 -180°; C4-O5-C6-C7 -3°; O1-C2-C12-C13 -63°; C2 on C12 equatorial; C16 on C15 equatorial; C18 on C19 equatorial", "relative_energy_kj_per_mol": 9.7}

**OCC[C@]12CCCC[C@H]3CCOC[C@@]31CC2**

{"conformer": "1", "shape": "H17-O1-C2-C3 39°; O1-C2-C3-C4 52°; C2-C3-C4-C5 49°; hydrogen bond O1-H···O12 1.86 Å", "relative_energy_kj_per_mol": 0.0}
{"conformer": "2", "shape": "H17-O1-C2-C3 57°; O1-C2-C3-C4 -60°; C2-C3-C4-C5 -50°; C8 on C9 equatorial; C15 on C14 axial; C4 on C14 equatorial", "relative_energy_kj_per_mol": 0.5}
{"conformer": "3", "shape": "H17-O1-C2-C3 175°; O1-C2-C3-C4 63°; C2-C3-C4-C5 54°; C8 on C9 equatorial; C15 on C14 axial; C4 on C14 equatorial", "relative_energy_kj_per_mol": 2.6}
{"conformer": "4", "shape": "H17-O1-C2-C3 179°; O1-C2-C3-C4 94°; C2-C3-C4-C5 -58°; C8 on C9 equatorial; C15 on C14 axial; C4 on C14 equatorial", "relative_energy_kj_per_mol": 6.9}
{"conformer": "5", "shape": "H17-O1-C2-C3 64°; O1-C2-C3-C4 89°; C2-C3-C4-C5 -58°; C8 on C9 equatorial; C15 on C14 axial; C4 on C14 equatorial", "relative_energy_kj_per_mol": 7.4}